# Bonds broken and formed, computed (isolated molecules, 298.15 K, bond dissociation enthalpies in kJ/mol, ±1.9 kJ/mol)

C=CC=C(F)C=O + methane (C) -> acetaldehyde (CC=O) + C=CC=CF: ΔH 24.5 kJ/mol
  broken: C-C in C=CC=C(F)C=O 414.5, C-H in methane (C) 438.0
  formed: C-C in acetaldehyde (CC=O) 353.0, C-H in C=CC=CF 475.0